# Reaction energies, computed (gas phase, 298.15 K, from a machine-learned potential, ±4 kJ/mol)

reaction: reaction enthalpy (kJ/mol)
CC(=O)OC(Br)NC(=O)c1ccccc1 + ClCl (chlorine) ⇌ O=C(CCl)OC(Br)NC(=O)c1ccccc1 + Cl (hydrogen chloride): -88.7
CC(=O)OC(Br)NC(=O)c1ccccc1 + O[N+](=O)[O-] (nitric acid) ⇌ CC(=O)OC(Br)NC(=O)c1cccc([N+](=O)[O-])c1 + O (water): -122.1
CC(=O)OC(Cl)NC(=O)c1ccccc1 + ClCl (chlorine) ⇌ CC(=O)OC(Cl)NC(=O)c1cccc(Cl)c1 + Cl (hydrogen chloride): -120.0
CC(=O)OC(Cl)NC(=O)c1ccccc1 + O (water) ⇌ CC(=O)OC(O)NC(=O)c1ccccc1 + Cl (hydrogen chloride): -21.6
CC(=O)OC(NC(=O)c1ccccc1)C(C)(C)C + O[N+](=O)[O-] (nitric acid) ⇌ CC(=O)OC(NC(=O)c1ccccc1[N+](=O)[O-])C(C)(C)C + O (water): -106.3
CC(=O)OC(NC(=O)c1ccccc1)C(C)(C)C + O (water) ⇌ CC(=O)O (acetic acid) + CC(C)(C)C(O)NC(=O)c1ccccc1: -1.7
CC(=O)OC(NC(=O)c1ccccc1)C(C)C + O (water) ⇌ CC(=O)O (acetic acid) + CC(C)C(O)NC(=O)c1ccccc1: 2.5
CC(=O)OC(NC(=O)c1ccccc1)C(C)C + C (methane) ⇌ CC (ethane) + CCC(NC(=O)c1ccccc1)OC(C)=O: 17.5
CC(=O)OC(NC(=O)c1ccccc1)C(F)(F)F + O (water) ⇌ CC(=O)OC(N)C(F)(F)F + O=C(O)c1ccccc1 (benzoic acid): -3.8
CC(=O)OC(NC(=O)c1ccccc1)C(F)(F)F + O[N+](=O)[O-] (nitric acid) ⇌ CC(=O)OC(NC(=O)c1ccccc1[N+](=O)[O-])C(F)(F)F + O (water): -98.4
CC(=O)OC(NC(=O)c1ccccc1)C1CC1 + C (methane) ⇌ CC (ethane) + O=COC(NC(=O)c1ccccc1)C1CC1: 42.2
CC(=O)OC(NC(=O)c1ccccc1)C1CC1 + ClCl (chlorine) ⇌ CC(=O)OC(NC(=O)c1ccccc1Cl)C1CC1 + Cl (hydrogen chloride): -110.0